Proton affinities (calculated, gas phase, 298.15 K, ±0.5 kcal/mol):

**NN=Cc1ccc(N)cc1**

{"ion_formed": "N[NH+]=Cc1ccc(N)cc1", "atom": "N", "proton_affinity_kcal_per_mol": 229.6}
{"ion_formed": "Nc1ccc(C=N[NH3+])cc1", "atom": "N", "proton_affinity_kcal_per_mol": 217.6}
{"ion_formed": "NN=Cc1ccc([NH3+])cc1", "atom": "N", "proton_affinity_kcal_per_mol": 212.6}

**CCc1ccccc1C(C)=O**

{"ion_formed": "CCc1ccccc1C(C)=[OH+]", "atom": "O", "proton_affinity_kcal_per_mol": 206.7}

**CC(=O)CCS(N)(=O)=O**

{"ion_formed": "CC(=[OH+])CCS(N)(=O)=O", "atom": "O", "proton_affinity_kcal_per_mol": 206.9}